## Spider of single atoms of F and Li, Li19F19, computed

Start (Å):
Li (1.17, 1.62, -0.06); F (-0.50, 1.96, 0.06); Li (-1.69, 0.77, -0.04); F (-1.76, -0.83, 0.07); Li (-0.55, -1.92, 0.04); F (1.22, -1.64, 0.00); Li (3.57, 1.57, 0.87); F (5.05, 2.10, 1.58); Li (6.24, 2.71, 0.24); F (7.51, 3.11, -1.39); Li (1.43, 3.58, 0.89); F (1.98, 5.12, 1.56); Li (2.63, 6.29, 0.06); F (3.10, 7.56, -1.36); Li (-1.46, 3.55, 0.91); F (-2.05, 5.05, 1.52); Li (-2.62, 6.31, 0.11); F (-3.14, 7.40, -1.29); Li (-3.55, 1.57, 0.87); F (-5.05, 2.11, 1.50); Li (-6.26, 2.57, 0.05); F (-7.47, 3.16, -1.45); Li (-3.59, -1.46, 0.96); F (-5.10, -2.12, 1.77); Li (-6.34, -2.61, 0.17); F (-7.35, -3.20, -1.40); Li (-1.50, -3.49, 0.94); F (-2.05, -5.10, 1.58); Li (-2.58, -6.32, 0.06); F (-3.11, -7.39, -1.35); Li (1.47, -3.53, 0.85); F (2.15, -5.07, 1.67); Li (2.72, -6.19, 0.14); F (3.10, -7.34, -1.40); Li (3.64, -1.41, 0.88); F (5.17, -2.09, 1.67); Li (6.38, -2.48, 0.14); F (7.49, -2.95, -1.44)

Relaxed: Li19F19
Energy released: 45.3 eV, ±2%